Heats of reaction (calculated, gas phase, 298.15 K, from a machine-learned potential, ±3 kJ/mol):

| reaction | type | heat of reaction (kJ/mol) |
| --- | --- | --- |
| NCS(=O)(=O)NCc1ccccc1 + hydrogen bromide, Br = O=S(=O)(CBr)NCc1ccccc1 + ammonia, N | reverse of the exchange of bromine for amino | 2.5 |
| O=S(=O)(NCBr)C(Cl)C(F)(F)F + hydrogen chloride, Cl = O=S(=O)(CC(F)(F)F)NCBr + chlorine, ClCl | reverse of the chlorination of a saturated carbon | 81.6 |
| CC(F)(F)F + CS(=O)(=O)NCC(F)(F)F = O=S(=O)(CC(F)(F)F)NCC(F)(F)F + methane, C | reverse of the exchange of groups with methane | 24.8 |
| O=S(=O)(NCC1CC1)C(Cl)C(F)(F)F + hydrogen chloride, Cl = O=S(=O)(CC(F)(F)F)NCC1CC1 + chlorine, ClCl | reverse of the chlorination of a saturated carbon | 85.6 |
| CC(F)(F)F + CS(=O)(=O)NCCO = O=S(=O)(CC(F)(F)F)NCCO + methane, C | reverse of the exchange of groups with methane | 23.8 |
| O=S(=O)(CC(F)(F)F)NCCc1ccccc1Cl + hydrogen chloride, Cl = O=S(=O)(CC(F)(F)F)NCCc1ccccc1 + chlorine, ClCl | reverse of the chlorination of the aromatic ring | 120.9 |